Calculated positions (Å), a relaxed molecule. Atoms in the order of the SMILES, hydrogens last

atom x y z
O1 -0.501 1.016 1.298
C2 -0.113 0.456 0.302
C3 1.281 -0.155 0.112
C4 1.852 -0.823 1.326
C5 3.170 -0.596 1.715
C6 3.722 -1.247 2.814
C7 2.927 -2.128 3.520
F8 3.448 -2.765 4.584
C9 1.610 -2.375 3.174
C10 1.081 -1.716 2.073
C11 1.106 -1.036 -1.131
C12 0.105 -0.254 -1.985
C13 -0.924 0.255 -0.973
C14 -1.712 1.477 -1.383
C15 -2.660 1.371 -2.599
C16 -3.636 2.309 -1.855
C17 -2.926 1.923 -0.539
H18 1.922 0.693 -0.161
H19 3.778 0.101 1.153
H20 4.742 -1.077 3.122
H21 1.021 -3.063 3.762
H22 0.048 -1.891 1.803
H23 2.049 -1.233 -1.637
H24 0.679 -1.997 -0.834
H25 -0.342 -0.853 -2.776
H26 0.605 0.597 -2.456
H27 -1.628 -0.558 -0.748
H28 -1.030 2.322 -1.521
H29 -2.284 1.679 -3.573
H30 -3.068 0.363 -2.677
H31 -4.700 2.104 -1.942
H32 -3.453 3.352 -2.111
H33 -2.766 2.687 0.215
H34 -3.403 1.060 -0.072

Bonds of each atom but hydrogen, with their lengths:
O1: C2 1.207
C2: O1 1.207, C3 1.534, C13 1.524
C3: C2 1.534, C4 1.499, C11 1.534, H18 1.098
C4: C3 1.499, C5 1.393, C10 1.396
C5: C4 1.393, C6 1.392, H19 1.082
C6: C5 1.392, C7 1.381, H20 1.079
C7: C6 1.381, F8 1.345, C9 1.384
F8: C7 1.345
C9: C7 1.384, C10 1.388, H21 1.080
C10: C4 1.396, C9 1.388, H22 1.082
C11: C3 1.534, C12 1.531, H23 1.088, H24 1.093
C12: C11 1.531, C13 1.530, H25 1.088, H26 1.094
C13: C2 1.524, C12 1.530, C14 1.511, H27 1.099
C14: C13 1.511, C15 1.546, C17 1.544, H28 1.095
C15: C14 1.546, C16 1.545, H29 1.089, H30 1.090
C16: C15 1.545, C17 1.544, H31 1.087, H32 1.089
C17: C14 1.544, C16 1.544, H33 1.085, H34 1.091

Double bond: O1=C2
Aromatic bonds: C4:C5, C4:C10, C5:C6, C6:C7, C7:C9, C9:C10

SMILES: O=C1[C@@H](c2ccc(F)cc2)CC[C@@H]1C1CCC1